**Computed bond dissociation enthalpy by substituent (isolated molecules, 298.15 K, ±2 kJ/mol)**

substituent: molecule | product | bond dissociation enthalpy (kJ/mol)
methylsulfonyl: CC(=O)CC(N)CS(C)(=O)=O | CC(=O)C[C](N)CS(C)(=O)=O + [H] | 371.5
methylthio: CSCC(N)CC(C)=O | CSC[C](N)CC(C)=O + [H] | 376.3
aminomethyl: CC(=O)CC(N)CCN | CC(=O)C[C](N)CCN + [H] | 377.7
hydroxymethyl: CC(=O)CC(N)CCO | CC(=O)C[C](N)CCO + [H] | 378.6
mercapto: CC(=O)CC(N)CS | CC(=O)C[C](N)CS + [H] | 379.4
amino: CC(=O)CC(N)CN | CC(=O)C[C](N)CN + [H] | 380.9
cyclopropyl: CC(=O)CC(N)CC1CC1 | CC(=O)C[C](N)CC1CC1 + [H] | 380.9
benzyl: CC(=O)CC(N)CCc1ccccc1 | CC(=O)C[C](N)CCc1ccccc1 + [H] | 381.8
H: CC(=O)CC(C)N | C[C](N)CC(C)=O + [H] | 382.1
fluoro: CC(=O)CC(N)CF | CC(=O)C[C](N)CF + [H] | 382.4
methoxy: COCC(N)CC(C)=O | COC[C](N)CC(C)=O + [H] | 382.6
carboxy: CC(=O)CC(N)CC(=O)O | CC(=O)C[C](N)CC(=O)O + [H] | 386.3

isopropenyl: C=C(C)C(N)(C#N)CC | C=C(C)[C](N)C#N + [CH2]C | 271.7
ethynyl: C#CC(N)(C#N)CC | C#C[C](N)C#N + [CH2]C | 274.1
4-aminophenyl: CCC(N)(C#N)c1ccc(N)cc1 | [CH2]C + N#C[C](N)c1ccc(N)cc1 | 276.6
4-methylphenyl: CCC(N)(C#N)c1ccc(C)cc1 | [CH2]C + Cc1ccc([C](N)C#N)cc1 | 277.1
4-fluorophenyl: CCC(N)(C#N)c1ccc(F)cc1 | [CH2]C + N#C[C](N)c1ccc(F)cc1 | 279.2
H: CCC(N)C#N | [CH2]C + N#C[CH]N | 310.4
benzyl: CCC(N)(C#N)Cc1ccccc1 | [CH2]C + N#C[C](N)Cc1ccccc1 | 311.3

vinyl: C=CCC(C)CC=O | [CH2]C=C + C[CH]CC=O | 307.6
mercapto: CC(CS)CC=O | C[CH]CC=O + [CH2]S | 345.6
methoxycarbonyl: COC(=O)CC(C)CC=O | [CH2]C(=O)OC + C[CH]CC=O | 354.3
carboxy: CC(CC=O)CC(=O)O | C[CH]CC=O + [CH2]C(=O)O | 354.9
tert-butyl: CC(CC=O)CC(C)(C)C | C[CH]CC=O + [CH2]C(C)(C)C | 358.2
hydroxy: CC(CO)CC=O | C[CH]CC=O + [CH2]O | 361.0
ethyl: CCCC(C)CC=O | [CH2]CC + C[CH]CC=O | 364.8
isopropyl: CC(C)CC(C)CC=O | [CH2]C(C)C + C[CH]CC=O | 365.1
bromo: CC(CBr)CC=O | C[CH]CC=O + [CH2]Br | 374.0
hydroxymethyl: CC(CC=O)CCO | C[CH]CC=O + [CH2]CO | 375.9
fluoro: CC(CF)CC=O | C[CH]CC=O + [CH2]F | 380.9
methylsulfonyl: CC(CC=O)CS(C)(=O)=O | C[CH]CC=O + [CH2]S(C)(=O)=O | 385.7